Distorted molecules, computed positions (Å), relaxed positions (Å), forces (kJ/mol/Å, ±0.9) and work on the way back, half of force times distance (kJ/mol). Atoms in the order of the SMILES, hydrogens last

C#C[C@@H](C=C)C[C@@H](C=C)c1cccs1

28
positions, relaxed positions, forces, work
C -0.384 -0.815 -3.463 -0.301 -0.718 -3.264 31.9 -35.9 216.0 21.1
C -0.225 -1.025 -2.282 -0.346 -1.187 -2.154 -49.7 -119.4 338.2 34.3
C -0.270 -1.511 -0.751 -0.381 -1.729 -0.796 -638.1 -731.3 -542.1 127.3
C 0.252 -2.949 -0.600 0.238 -3.099 -0.696 257.9 -302.9 -498.1 44.8
C 0.787 -3.727 -1.750 0.846 -3.757 -1.680 -145.6 -221.5 1297.0 44.4
C 0.264 -0.749 0.199 0.309 -0.771 0.189 218.7 208.6 633.6 -0.5
C -0.409 0.553 0.303 -0.355 0.612 0.262 646.8 350.1 -336.7 34.7
C -1.641 0.550 0.765 -1.766 0.512 0.774 -1174.4 196.3 -638.2 66.8
C -2.958 0.770 -0.006 -2.846 0.763 0.037 964.7 -31.8 122.2 56.8
C 0.449 1.542 1.111 0.465 1.558 1.092 159.6 271.3 85.1 2.6
C 1.063 2.906 0.696 1.025 2.742 0.701 -420.1 -630.1 -287.8 58.9
C 1.719 3.315 1.739 1.747 3.393 1.741 407.1 670.4 516.2 32.4
C 1.666 2.739 3.075 1.721 2.690 2.909 -104.2 112.7 -644.8 47.9
S 0.884 1.332 2.997 0.827 1.237 2.748 -249.1 -237.1 -352.0 62.2
H -0.279 -0.317 -4.336 -0.267 -0.315 -4.246 -1.5 78.4 -230.0 -10.3
H -1.442 -1.741 -0.417 -1.431 -1.809 -0.499 215.0 96.5 -143.7 3.8
H 0.350 -3.477 0.372 0.174 -3.547 0.290 -43.2 87.4 -55.5 3.0
H 1.273 -4.745 -1.548 1.273 -4.734 -1.509 -100.2 154.8 -8.1 0.7
H 0.878 -3.418 -2.607 0.924 -3.335 -2.672 52.2 347.1 -852.7 43.3
H 0.370 -1.278 1.254 0.300 -1.231 1.182 -56.3 87.9 -195.1 11.1
H 1.226 -0.665 -0.126 1.353 -0.652 -0.103 308.2 113.9 -14.9 20.1
H -0.470 0.959 -0.762 -0.385 1.027 -0.748 58.5 -15.6 98.1 2.6
H -1.761 0.304 1.654 -1.879 0.206 1.811 -123.7 -213.1 787.7 79.6
H -3.855 0.604 0.397 -3.841 0.671 0.449 -308.2 -33.6 131.6 0.1
H -2.684 1.050 -1.010 -2.758 1.067 -0.997 -89.9 4.7 -37.5 3.1
H 0.956 3.315 -0.388 0.918 3.131 -0.301 32.4 -73.0 233.5 16.3
H 2.210 4.428 1.635 2.258 4.336 1.626 -80.7 -275.1 48.4 10.5
H 2.203 2.936 3.875 2.179 2.941 3.851 232.1 140.0 329.9 -6.4

Sum of the work: 811.3 kJ/mol. Energy above the relaxed shape: 814.8 kJ/mol

C=C(/C=C\C(F)(F)F)CCO

20
positions, relaxed positions, forces, work
C 0.959 0.263 -1.595 0.967 0.267 -1.607 53.5 -2.2 -56.5 0.5
C 0.065 0.727 -0.734 0.068 0.691 -0.712 -18.9 -86.0 46.4 2.0
C 0.487 1.146 0.600 0.468 1.176 0.622 -93.1 249.2 70.7 5.4
C 1.231 0.615 1.553 1.223 0.566 1.539 85.7 -298.5 -81.6 7.5
C 1.811 -0.830 1.425 1.799 -0.811 1.431 -28.4 161.4 114.5 2.0
F 0.947 -1.685 0.869 0.958 -1.697 0.877 44.3 -4.9 28.5 0.4
F 2.943 -0.838 0.695 2.930 -0.847 0.712 -42.9 -42.9 61.3 1.0
F 2.087 -1.268 2.711 2.099 -1.274 2.649 -6.0 12.0 -174.8 5.3
C -1.411 0.721 -1.015 -1.406 0.721 -1.002 9.8 30.6 108.4 0.7
C -2.160 -0.388 -0.261 -2.143 -0.396 -0.266 58.7 23.3 -89.5 0.6
O -1.753 -1.646 -0.721 -1.752 -1.676 -0.718 54.9 -82.8 -10.8 1.3
H 0.658 -0.074 -2.571 0.650 -0.056 -2.589 -5.3 -3.6 -19.1 0.2
H 2.017 0.266 -1.373 2.024 0.250 -1.385 -4.0 -6.2 2.9 0.0
H 0.100 2.149 0.910 0.078 2.151 0.895 14.9 -68.3 -42.0 0.1
H 1.477 1.057 2.484 1.458 1.060 2.471 -0.3 55.1 48.8 -0.2
H -1.811 1.676 -0.689 -1.827 1.681 -0.689 -21.1 27.2 -1.6 0.2
H -1.574 0.620 -2.062 -1.576 0.607 -2.072 -18.1 -13.6 -78.4 0.5
H -1.988 -0.309 0.796 -1.990 -0.300 0.814 -7.1 20.8 66.1 0.7
H -3.219 -0.318 -0.485 -3.211 -0.322 -0.461 -10.6 4.7 13.4 0.1
H -0.809 -1.782 -0.526 -0.820 -1.789 -0.514 -65.7 24.6 -6.6 0.2

Sum of the work: 28.7 kJ/mol. Energy above the relaxed shape: 29.5 kJ/mol